Reaction enthalpies from bond strengths (computed, gas phase, 298.15 K, bond dissociation enthalpies in kcal/mol, machine-learned potential, ±0.5 kcal/mol):

C#CCC(O)CC(N)=O + [H][H] (hydrogen) -> C#C (acetylene) + CC(O)CC(N)=O: ΔH -4.8 kcal/mol
  broken: C-C in C#CCC(O)CC(N)=O 127.1, H-H in [H][H] (hydrogen) 104.1
  formed: C-H in C#C (acetylene) 133.2, C-H in CC(O)CC(N)=O 102.8